A relaxed molecule: calculated positions (Å); atoms in the order of the SMILES, hydrogens last

C1: at (-1.85, -0.37, -1.52)
S2: at (-1.65, 0.87, -0.24)
O3: at (-1.93, 0.24, 1.07)
C4: at (0.15, 1.09, -0.41)
N5: at (0.62, 2.10, 0.52)
C6: at (1.41, 1.26, 1.26)
O7: at (2.05, 1.40, 2.26)
C8: at (1.15, 0.10, 0.29)
C9: at (0.72, -1.21, 0.94)
C10: at (0.61, -2.29, -0.03)
N11: at (0.52, -3.11, -0.84)
H12: at (-1.56, 0.07, -2.48)
H13: at (-2.91, -0.61, -1.54)
H14: at (-1.27, -1.26, -1.31)
H15: at (0.35, 1.30, -1.46)
H16: at (0.30, 3.04, 0.69)
H17: at (2.02, -0.06, -0.35)
H18: at (1.49, -1.47, 1.67)
H19: at (-0.23, -1.10, 1.46)

Bonds of each atom but hydrogen, with their lengths:
C1: S2 1.79, H12 1.10, H13 1.09, H14 1.08
S2: C1 1.79, O3 1.48, C4 1.82
O3: S2 1.48
C4: S2 1.82, N5 1.45, C8 1.57, H15 1.09
N5: C4 1.45, C6 1.37, H16 1.01
C6: N5 1.37, O7 1.20, C8 1.53
O7: C6 1.20
C8: C4 1.57, C6 1.53, C9 1.52, H17 1.09
C9: C8 1.52, C10 1.46, H18 1.09, H19 1.09
C10: C9 1.46, N11 1.16
N11: C10 1.16

Double bonds: S2=O3, C6=O7
Triple bond: C10#N11

SMILES: C[S@@](=O)[C@H]1NC(=O)[C@H]1CC#N